## Geometry, calculated (isolated molecules, Å, at the energy minimum)

54
C18H30N2O4
H 2.9208 1.8348 3.6429
H 0.5553 -2.2362 -4.0408
H -2.1491 -2.0084 -3.9973
C 0.9419 3.2163 1.4088
O -3.7071 0.5497 1.2835
C 3.1272 1.7320 2.5670
C 2.1064 3.9501 2.0675
C -2.3314 0.8071 -0.6735
H -2.4851 -2.3524 -1.6473
C 0.7940 1.8356 2.0107
H -3.6523 1.2569 1.9388
H -2.9453 -1.6638 0.6396
H 2.9996 -1.7718 -1.7078
N -0.9056 -3.1951 0.7331
H -0.1162 -3.6617 0.3027
H -2.9317 1.7165 -0.7279
C -0.1361 -2.4131 -3.2157
C 0.4781 -0.5813 -1.5151
C 0.4238 -2.0384 -1.8597
O -1.8598 2.0069 2.4660
C -2.3899 0.3543 0.7977
H 1.1756 -0.2955 -0.7386
H -3.0487 0.2771 -2.6143
N 2.0192 1.0870 1.8592
H 1.8748 0.1545 2.2277
H -2.0832 -1.3109 2.1116
C -2.0768 -1.1302 1.0361
H 0.4547 1.9095 3.0510
C 2.6302 -2.7960 -1.7963
H -3.8541 -0.5593 -1.3125
H -1.7413 -3.5841 0.3116
C -1.4638 1.2409 1.6182
C -0.6800 -1.4441 -1.0379
H 2.6455 -3.0903 -2.8481
O -0.1847 1.0697 1.2866
C -2.8753 -0.2244 -1.6597
H 4.1954 3.5939 2.5124
C 3.3757 3.1108 1.9799
H 1.8684 4.1374 3.1185
H 3.6736 3.0003 0.9354
H 3.2715 -3.4649 -1.2295
H 0.0635 -1.3900 0.9552
O 1.3287 -2.9075 -1.2502
H 0.3300 0.1581 -2.2912
H 2.2490 4.9226 1.5973
H -1.3096 1.0687 -0.9386
C -1.9393 -1.4332 -1.8881
H 0.0078 3.7620 1.5355
H -0.3772 -3.4786 -3.1960
H 4.0062 1.0993 2.4583
H -1.1728 -0.5786 -3.7195
C -0.8208 -1.7618 0.4388
C -1.4116 -1.5688 -3.3272
H 1.1316 3.0886 0.3412

Structure: CO[C@@]12CC[C@@H]3CC[C@](O)(C(=O)O[C@@H]4CCCCN4)C[C@@H](N)[C@]31C2

15
C6H7FO
H -0.6039 -0.6308 -1.3141
C 0.8376 -0.0869 0.0711
O 0.4909 1.1201 2.1395
H 2.7053 0.0588 -0.9821
C -0.4407 -0.1341 -0.3626
C 1.9596 -0.6909 -0.7219
C -2.8348 0.2511 -0.3216
F 2.5145 0.4796 1.5857
H -3.7330 0.6349 0.1382
H 1.5728 -1.1305 -1.6379
H -1.5466 0.8868 1.2185
C 1.1818 0.5665 1.3494
H -2.9365 -0.2468 -1.2771
H 2.4710 -1.4652 -0.1521
C -1.6382 0.3874 0.2671

Structure: C=C/C=C(/C)C(=O)F

15
C6H7FO
C -0.3508 -1.5323 0.2600
H -0.7874 0.0298 -1.8962
C -0.3628 0.9691 -1.5576
H -1.1348 1.7364 -1.5964
F 1.2768 2.0164 1.5888
C 0.1900 -0.2346 0.6118
C -0.3131 -2.5671 1.1101
O 0.8519 3.1478 -0.2462
C 0.7823 2.1143 0.3345
H 0.1252 -2.4646 2.0937
H -0.7189 -3.5308 0.8418
H -0.7965 -1.6644 -0.7161
C 0.1920 0.8630 -0.1712
H 0.4172 1.2724 -2.2545
H 0.6289 -0.1553 1.5977

Structure: C=C/C=C(\C)C(=O)F